# Electron affinities of radicals (computed, gas phase, 298.15 K, ±0.6 kcal/mol)

| radical | anion | electron affinity (kcal/mol) |
| --- | --- | --- |
| CC(C)C[N]c1cccc(C(N)=O)c1 | CC(C)C[N-]c1cccc(C(N)=O)c1 | 46.1 |
| CC(C)CNc1cccc(C([NH])=O)c1 | CC(C)CNc1cccc(C([NH-])=O)c1 | 68.6 |